**Bond strengths (computed, gas phase, 298.15 K, from a machine-learned potential, ±0.7 kcal/mol)**

CC(=O)OCNC(=O)c1cccc(C(C)(C)C)c1

bond: radicals formed | bond dissociation enthalpy (kcal/mol)
C-C: C[C](C)c1cccc(C(=O)NCOC(C)=O)c1 + [CH3] (methyl radical) | 76.1
C-O: CC([O])=O + [CH2]NC(=O)c1cccc(C(C)(C)C)c1 | 85.9
C-C: [CH3] (methyl radical) + CC(C)(C)c1cccc(C(=O)NCO[C]=O)c1 | 95.0
C-H: CC(=O)O[CH]NC(=O)c1cccc(C(C)(C)C)c1 + [H] (hydrogen atom) | 97.7
C-N: [CH2]OC(C)=O + CC(C)(C)c1cccc(C([NH])=O)c1 | 97.9
C-H: [CH2]C(=O)OCNC(=O)c1cccc(C(C)(C)C)c1 + [H] (hydrogen atom) | 98.5
C-N: CC(=O)OC[NH] + CC(C)(C)c1cccc([C]=O)c1 | 98.5
C-C: CC(=O)OCNC(=O)c1c[c]ccc1 + C[C](C)C (tert-butyl radical) | 99.0
C-O: C[C]=O (acetyl radical) + CC(C)(C)c1cccc(C(=O)NC[O])c1 | 101.1
C-C: CC(=O)OCN[C]=O + CC(C)(C)c1c[c]ccc1 | 102.2
C-H: [CH2]C(C)(C)c1cccc(C(=O)NCOC(C)=O)c1 + [H] (hydrogen atom) | 102.6
N-H: CC(=O)OC[N]C(=O)c1cccc(C(C)(C)C)c1 + [H] (hydrogen atom) | 109.0
C-H: CC(=O)OCNC(=O)c1[c]c(C(C)(C)C)ccc1 + [H] (hydrogen atom) | 109.5
C-H: CC(=O)OCNC(=O)c1[c]ccc(C(C)(C)C)c1 + [H] (hydrogen atom) | 111.3
C-H: CC(=O)OCNC(=O)c1cc[c]c(C(C)(C)C)c1 + [H] (hydrogen atom) | 111.5
C-H: CC(=O)OCNC(=O)c1c[c]cc(C(C)(C)C)c1 + [H] (hydrogen atom) | 112.6

CC(=O)OCNC(=O)c1cccc(C(C)=O)c1

C-O: CC([O])=O + [CH2]NC(=O)c1cccc(C(C)=O)c1 | 85.5
C-C: CC(=O)OCNC(=O)c1cccc([C]=O)c1 + [CH3] (methyl radical) | 85.7
C-C: [CH3] (methyl radical) + CC(=O)c1cccc(C(=O)NCO[C]=O)c1 | 95.3
C-H: [CH2]C(=O)c1cccc(C(=O)NCOC(C)=O)c1 + [H] (hydrogen atom) | 96.8
C-H: CC(=O)O[CH]NC(=O)c1cccc(C(C)=O)c1 + [H] (hydrogen atom) | 98.0
C-C: CC(=O)OCNC(=O)c1c[c]ccc1 + C[C]=O (acetyl radical) | 98.1
C-N: [CH2]OC(C)=O + CC(=O)c1cccc(C([NH])=O)c1 | 98.1
C-H: [CH2]C(=O)OCNC(=O)c1cccc(C(C)=O)c1 + [H] (hydrogen atom) | 98.5
C-N: CC(=O)OC[NH] + CC(=O)c1cccc([C]=O)c1 | 98.9
C-O: C[C]=O (acetyl radical) + CC(=O)c1cccc(C(=O)NC[O])c1 | 101.0
C-C: CC(=O)OCN[C]=O + CC(=O)c1c[c]ccc1 | 102.1
N-H: CC(=O)OC[N]C(=O)c1cccc(C(C)=O)c1 + [H] (hydrogen atom) | 109.1
C-H: CC(=O)OCNC(=O)c1[c]ccc(C(C)=O)c1 + [H] (hydrogen atom) | 111.2
C-H: CC(=O)OCNC(=O)c1cc[c]c(C(C)=O)c1 + [H] (hydrogen atom) | 112.3
C-H: CC(=O)OCNC(=O)c1c[c]cc(C(C)=O)c1 + [H] (hydrogen atom) | 113.1
C-H: CC(=O)OCNC(=O)c1[c]c(C(C)=O)ccc1 + [H] (hydrogen atom) | 113.3

CC(=O)OCNC(=O)c1cccc(C(F)(F)F)c1

C-O: CC([O])=O + [CH2]NC(=O)c1cccc(C(F)(F)F)c1 | 85.7
C-C: [CH3] (methyl radical) + O=[C]OCNC(=O)c1cccc(C(F)(F)F)c1 | 95.5
C-H: CC(=O)O[CH]NC(=O)c1cccc(C(F)(F)F)c1 + [H] (hydrogen atom) | 97.8
C-N: [CH2]OC(C)=O + [NH]C(=O)c1cccc(C(F)(F)F)c1 | 98.2
C-H: [CH2]C(=O)OCNC(=O)c1cccc(C(F)(F)F)c1 + [H] (hydrogen atom) | 98.5
C-N: CC(=O)OC[NH] + O=[C]c1cccc(C(F)(F)F)c1 | 99.1
C-O: C[C]=O (acetyl radical) + [O]CNC(=O)c1cccc(C(F)(F)F)c1 | 101.1
C-C: CC(=O)OCN[C]=O + FC(F)(F)c1c[c]ccc1 | 101.8
N-H: CC(=O)OC[N]C(=O)c1cccc(C(F)(F)F)c1 + [H] (hydrogen atom) | 109.2
C-C: CC(=O)OCNC(=O)c1c[c]ccc1 + F[C](F)F | 110.0
C-H: CC(=O)OCNC(=O)c1[c]ccc(C(F)(F)F)c1 + [H] (hydrogen atom) | 111.6
C-H: CC(=O)OCNC(=O)c1[c]c(C(F)(F)F)ccc1 + [H] (hydrogen atom) | 112.5
C-H: CC(=O)OCNC(=O)c1c[c]cc(C(F)(F)F)c1 + [H] (hydrogen atom) | 113.5
C-H: CC(=O)OCNC(=O)c1cc[c]c(C(F)(F)F)c1 + [H] (hydrogen atom) | 114.4
C-F: CC(=O)OCNC(=O)c1cccc([C](F)F)c1 + [F] (fluorine atom) | 119.1